Computed positions (bohr), displacements from the relaxed shape (bohr), forces (hartree/bohr, ±0.00018) and work on the way back, half of force times distance (hartree), distorted molecules. Atoms in the order of the SMILES, hydrogens last

O=P(O)(O)OCCCl:

14
positions, displacements, forces, work
O -3.219 2.374 1.464 -0.018 0.230 0.005 -0.0781 -0.0051 -0.0031 -0.0001
P -0.583 2.478 1.727 -0.120 0.167 0.063 0.0222 -0.1363 -0.0673 0.0148
O 0.639 1.048 3.904 -0.203 -0.115 -0.169 0.0212 0.0174 0.0385 0.0064
O 0.506 4.976 1.504 -0.162 -0.081 -0.293 0.0478 0.1329 -0.0007 0.0092
O 0.913 0.943 -0.831 -0.073 -0.122 -0.184 0.0440 0.1095 0.1126 0.0186
C -0.167 -0.687 -2.197 0.084 0.030 0.046 -0.0732 -0.1088 -0.0269 0.0053
C 0.694 -3.738 -1.650 -0.045 -0.398 0.094 0.1917 0.1998 0.0456 0.0419
Cl -0.058 -4.010 1.171 0.067 0.413 -0.169 -0.0532 -0.0502 0.1510 0.0249
H 0.868 -0.743 4.102 0.134 -0.087 0.028 -0.0058 0.0047 -0.0149 0.0008
H -0.508 6.528 1.129 0.069 0.248 -0.173 0.0162 -0.0389 0.0084 0.0050
H -2.267 -0.718 -1.802 0.020 -0.103 0.163 0.0145 -0.0046 -0.0126 0.0006
H 0.218 -0.406 -4.087 0.010 -0.200 0.098 0.0051 0.0078 -0.0472 0.0031
H -0.148 -4.424 -2.956 -0.084 0.249 0.128 -0.0988 -0.1141 -0.1566 0.0201
H 2.978 -3.579 -1.551 0.191 -0.189 0.287 -0.0537 -0.0140 -0.0270 0.0077

Sum of the work: 0.1584 hartree. Energy above the relaxed shape: 0.1622 hartree

CC#C[C@@H]1C=C[C@@H](C)C=C1:

22
positions, displacements, forces, work
C -0.056 -7.751 3.309 0.000 0.000 0.000 0.0007 0.0002 0.0000 0.0000
C 0.399 -5.504 1.773 0.000 0.000 0.000 -0.0002 0.0000 0.0000 0.0000
C 0.766 -3.640 0.512 0.000 0.000 0.000 -0.0002 0.0003 0.0000 0.0000
C 1.184 -1.342 -0.996 0.000 0.000 0.000 0.0006 -0.0005 -0.0007 0.0000
C 2.395 0.690 0.586 0.000 0.000 0.000 -0.0015 0.0009 -0.0008 0.0000
C 1.417 2.991 0.881 0.000 0.000 0.000 0.0010 0.0059 -0.0027 0.0000
C -0.985 3.877 -0.327 0.000 0.000 0.000 -0.0240 -0.0200 0.0396 0.0000
C -0.907 6.371 -1.468 -0.390 0.127 0.460 0.0994 -0.0352 -0.1155 0.0482
C -2.199 1.841 -1.875 0.000 0.000 0.000 0.0001 0.0065 -0.0033 0.0000
C -1.245 -0.466 -2.191 0.000 0.000 0.000 0.0015 0.0006 0.0011 0.0000
H 0.746 -7.515 5.189 0.000 0.000 0.000 -0.0002 -0.0001 -0.0001 0.0000
H 0.801 -9.412 2.449 0.000 0.000 0.000 -0.0001 0.0000 0.0001 0.0000
H -2.072 -8.097 3.511 0.000 0.000 0.000 -0.0002 -0.0001 0.0000 0.0000
H 2.504 -1.852 -2.512 0.000 0.000 0.000 -0.0004 0.0002 0.0004 0.0000
H 4.143 0.187 1.522 0.000 0.000 0.000 -0.0004 0.0002 0.0003 0.0000
H 2.406 4.349 2.054 0.000 0.000 0.000 0.0001 -0.0001 0.0000 0.0000
H -2.303 4.414 1.179 0.000 0.000 0.000 -0.0056 -0.0201 0.0157 0.0000
H -2.279 6.937 -2.740 0.000 0.000 0.000 -0.0403 0.0141 -0.0082 0.0000
H 0.301 7.750 -0.784 0.000 0.000 0.000 0.0095 0.0295 0.0297 0.0000
H 0.782 5.819 -3.466 0.000 0.000 0.000 -0.0392 0.0174 0.0445 0.0000
H -3.960 2.323 -2.804 0.000 0.000 0.000 -0.0002 0.0000 -0.0001 0.0000
H -2.231 -1.839 -3.342 0.000 0.000 0.000 -0.0005 0.0001 0.0002 0.0000

Sum of the work: 0.0482 hartree. Energy above the relaxed shape: 0.0646 hartree

Fc1ccc(CBc2cccs2)cc1:

24
positions, displacements, forces, work
F 1.297 6.528 5.053 -0.002 -0.093 -0.012 -0.0109 -0.0067 -0.0087 -0.0004
C 0.041 5.064 3.280 -0.086 -0.033 -0.121 0.0555 0.0690 0.0061 0.0039
C -1.604 3.384 4.164 -0.122 0.139 -0.133 -0.0143 -0.0468 0.0649 0.0067
C -2.555 1.642 2.547 0.123 -0.036 -0.013 -0.0508 -0.0222 -0.0085 0.0027
C -2.158 1.960 -0.150 0.121 0.018 -0.119 -0.0252 -0.0298 0.0732 0.0061
C -3.430 0.228 -1.731 0.038 0.073 0.153 -0.0381 -0.0834 -0.0719 0.0093
B -1.814 -2.503 -2.501 0.137 -0.221 0.151 -0.1469 0.0713 -0.0542 0.0220
C 0.530 -3.190 -1.754 -0.100 -0.068 -0.060 0.1404 -0.0216 0.0590 0.0081
C 1.737 -5.339 -2.550 -0.114 -0.027 -0.079 0.0695 -0.0075 0.0357 0.0053
C 4.310 -5.727 -1.331 0.095 -0.015 -0.013 -0.0518 0.0265 -0.0003 0.0027
C 4.920 -3.863 0.401 0.125 -0.057 0.050 -0.0221 0.0144 -0.0202 0.0023
S 2.563 -1.469 0.455 0.069 0.105 -0.042 0.0039 -0.0333 -0.0099 0.0014
C -0.528 3.672 -0.976 0.132 -0.183 -0.123 0.0426 0.0985 -0.0003 0.0062
C 0.600 5.521 0.829 0.043 0.077 -0.020 -0.0502 -0.0876 -0.0274 0.0042
H -1.730 3.177 6.289 0.051 0.131 -0.017 -0.0045 0.0045 -0.0296 -0.0004
H -4.062 0.176 3.369 -0.129 -0.035 0.130 0.0392 0.0313 -0.0262 0.0048
H -3.729 1.046 -3.682 0.196 -0.100 -0.037 0.0018 -0.0071 0.0167 -0.0002
H -5.455 -0.519 -1.197 -0.149 -0.026 -0.015 0.0384 0.0210 -0.0011 0.0031
H -2.743 -3.744 -4.272 0.175 -0.085 -0.109 0.0017 0.0077 0.0185 0.0012
H 0.990 -6.664 -3.883 -0.024 -0.094 -0.039 -0.0052 -0.0025 -0.0039 -0.0003
H 5.442 -7.346 -1.570 0.010 -0.041 0.113 0.0103 -0.0156 -0.0076 0.0001
H 6.697 -3.619 1.471 0.222 0.010 -0.017 -0.0163 -0.0032 -0.0077 0.0018
H -0.277 4.229 -2.995 0.049 0.130 -0.139 -0.0022 -0.0167 0.0169 0.0023
H 1.864 6.805 0.190 0.049 -0.120 -0.035 0.0356 0.0400 -0.0135 0.0013

Sum of the work: 0.0940 hartree. Energy above the relaxed shape: 0.0938 hartree